# Calculated conformers (isolated molecules, atoms numbered as in the SMILES, hydrogens last, from a machine-learned potential, ±0.4 kJ/mol)

## N=C(CO)[C@H]1CO1

conformer: shape | ΔE (kJ/mol)
- 1: N1-C2-C3-O4 2°; C2-C3-O4-H11 -3°; N1-C2-C5-C6 -64°; hydrogen bond O4-H···N1 2.01 Å | 0.00
- 2: N1-C2-C3-O4 -117°; C2-C3-O4-H11 69°; N1-C2-C5-C6 -64°; hydrogen bond N1-H···O7 2.28 Å | 12.98

## CC(=O)N(/C=N/O)[C@]1(F)OCN[C@]1(C#C[C@H]1CC[C@H]1Cl)S(N)(=O)=O

- 1: C1-C2-N4-C5 -8°; C2-N4-C5-N6 -43°; C5-N6-O7-H29 174°; C2-N4-C8-F9 -56°; N12-C13-S21-N22 60° | 0.00
- 2: C1-C2-N4-C5 24°; C2-N4-C5-N6 28°; C5-N6-O7-H29 177°; C2-N4-C8-F9 159°; N12-C13-S21-N22 -173°; hydrogen bond N12-H···O3 2.12 Å | 8.76
- 3: C1-C2-N4-C5 -22°; C2-N4-C5-N6 -29°; C5-N6-O7-H29 174°; C2-N4-C8-F9 -46°; N12-C13-S21-N22 168°; hydrogen bond N22-H···O3 1.91 Å | 9.90
- 4: C1-C2-N4-C5 26°; C2-N4-C5-N6 35°; C5-N6-O7-H29 -166°; C2-N4-C8-F9 150°; N12-C13-S21-N22 -49°; hydrogen bond N22-H···O3 1.94 Å | 10.25
- 5: C1-C2-N4-C5 -6°; C2-N4-C5-N6 -44°; C5-N6-O7-H29 175°; C2-N4-C8-F9 -56°; N12-C13-S21-N22 62° | 10.45